Electron affinities of radicals, computed (isolated molecules, 298.15 K, machine-learned potential, ±2 kJ/mol)

radical: anion; electron affinity (kJ/mol)
- [CH2]C(=O)Oc1ccc2nc(Br)[nH]c2c1: [CH2-]C(=O)Oc1ccc2nc(Br)[nH]c2c1; 228.0
- CC(=O)Oc1ccc2c(c1)[N]C(Br)=N2: CC(=O)Oc1ccc2nc(Br)[n-]c2c1; 350.9